## Calculated enthalpies of homolysis (gas phase, 298.15 K, machine-learned potential, ±1.9 kJ/mol)

### O=CCC#CCC(=O)O

bond	radicals formed	enthalpy of homolysis (kJ/mol)
C-C	formyl radical ([CH]=O) + [CH2]C#CCC(=O)O	300.7
C-C	[CH2]C=O + [C]#CCC(=O)O	492.5
C-C	[C]#CCC=O + [CH2]C(=O)O	499.9
C-C	[CH2]C#CCC=O + O=[C]O	333.7
C-O	O=[C]CC#CCC=O + hydroxyl radical ([OH])	458.2
C-H	O=[C]CC#CCC(=O)O + hydrogen atom ([H])	379.0
C-H	O=C[CH]C#CCC(=O)O + hydrogen atom ([H])	351.0
C-H	O=CCC#C[CH]C(=O)O + hydrogen atom ([H])	358.1
O-H	[O]C(=O)CC#CCC=O + hydrogen atom ([H])	461.4

### O=CCC#CCCl

bond	radicals formed	enthalpy of homolysis (kJ/mol)
C-C	formyl radical ([CH]=O) + [CH2]C#CCCl	295.7
C-C	[CH2]C=O + [C]#CCCl	490.3
C-C	[C]#CCC=O + [CH2]Cl	503.6
C-Cl	[CH2]C#CCC=O + chlorine atom ([Cl])	292.7
C-H	O=[C]CC#CCCl + hydrogen atom ([H])	376.9
C-H	O=C[CH]C#CCCl + hydrogen atom ([H])	346.7
C-H	O=CCC#C[CH]Cl + hydrogen atom ([H])	364.6

### O=[N+]([O-])CC#CCO

bond	radicals formed	enthalpy of homolysis (kJ/mol)
C-C	[CH2][N+](=O)[O-] + [C]#CCO	504.2
C-C	[C]#CC[N+](=O)[O-] + [CH2]O	507.3
C-O	[CH2]C#CC[N+](=O)[O-] + hydroxyl radical ([OH])	338.9
C-H	O=[N+]([O-])[CH]C#CCO + hydrogen atom ([H])	363.9
C-H	O=[N+]([O-])CC#C[CH]O + hydrogen atom ([H])	348.2
O-H	[O]CC#CC[N+](=O)[O-] + hydrogen atom ([H])	447.1
C-N	O=[N+][O-] + [CH2]C#CCO	189.7

### OB(O)C#CCCF

bond	radicals formed	enthalpy of homolysis (kJ/mol)
B-O	hydroxyl radical ([OH]) + O[B]C#CCCF	616.9
C-B	O[B]O + [C]#CCCF	604.8
C-C	[C]#CB(O)O + [CH2]CF	522.4
C-C	[CH2]C#CB(O)O + [CH2]F	333.2
C-F	[CH2]CC#CB(O)O + fluorine atom ([F])	474.7
O-H	[O]B(O)C#CCCF + hydrogen atom ([H])	488.0
C-H	OB(O)C#C[CH]CF + hydrogen atom ([H])	373.6
C-H	OB(O)C#CC[CH]F + hydrogen atom ([H])	420.9

### OCC#CBr

bond	radicals formed	enthalpy of homolysis (kJ/mol)
C-O	hydroxyl radical ([OH]) + [CH2]C#CBr	335.4
C-C	[CH2]O + [C]#CBr	495.8
C-Br	[C]#CCO + bromine atom ([Br])	399.5
O-H	[O]CC#CBr + hydrogen atom ([H])	444.7
C-H	O[CH]C#CBr + hydrogen atom ([H])	348.7

### OCC#CCC(F)(F)F

bond	radicals formed	enthalpy of homolysis (kJ/mol)
C-O	hydroxyl radical ([OH]) + [CH2]C#CCC(F)(F)F	338.7
C-C	[CH2]O + [C]#CCC(F)(F)F	503.9
C-C	[C]#CCO + [CH2]C(F)(F)F	525.6
C-C	[CH2]C#CCO + F[C](F)F	367.1
C-F	OCC#CC[C](F)F + fluorine atom ([F])	534.4
O-H	[O]CC#CCC(F)(F)F + hydrogen atom ([H])	445.4
C-H	O[CH]C#CCC(F)(F)F + hydrogen atom ([H])	350.7
C-H	OCC#C[CH]C(F)(F)F + hydrogen atom ([H])	384.1